Reaction thermochemistry (calculated, isolated molecules, 298.15 K, ±0.02 eV)

reaction,reaction enthalpy (eV),ΔG (eV),log10 K
C#CPC + [H][H] (hydrogen) ⇌ C=CPC,-1.636,-1.259,21.3
C=C(C1CO1)N(C)C + O (water) ⇌ CN(C)C(C)(O)C1CO1,-0.614,-0.095,1.6
CSCC(C)(C)C(C)=O + CN (methylamine) ⇌ CN=C(C)C(C)(C)CSC + O (water),0.040,0.071,-1.2
O=C1CCCN1O + ClCl (chlorine) ⇌ O=C1CCC(Cl)N1O + Cl (hydrogen chloride),-1.379,-1.355,22.9
NC(=O)CC(O)CCl ⇌ C=C(O)CC(N)=O + Cl (hydrogen chloride),0.477,0.009,-0.2
C#CCCC=NO + ClCl (chlorine) ⇌ C#CC(Cl)CC=NO + Cl (hydrogen chloride),-1.131,-1.097,18.5
O=C=C(O)CCCO ⇌ O=C=C(O)CCC=O + [H][H] (hydrogen),0.770,0.385,-6.5
CSc1cncc(C)c1 + ClCl (chlorine) ⇌ CSc1cncc(CCl)c1 + Cl (hydrogen chloride),-1.146,-1.103,18.6